Heats of reaction, computed (gas phase, 298.15 K, ±0.03 eV):

{"reaction": "CC(=O)SCOC(F)(F)F + methane (C) -> ethane (CC) + O=CSCOC(F)(F)F", "heat_of_reaction_ev": 0.474}
{"reaction": "CC(=O)SCOC(F)(F)F + hydrogen peroxide (OO) -> CC(=O)S(=O)COC(F)(F)F + water (O)", "heat_of_reaction_ev": -1.679}